**Conformers of C[S@@](=O)[C@H](Br)CCS, calculated (gas phase, atoms numbered as in the SMILES, hydrogens last, ±0.4 kJ/mol)**

| conformer | shape | relative energy (kJ/mol) |
| --- | --- | --- |
| 1 | C1-S2-C4-Br5 70°; S2-C4-C6-C7 -162°; C4-C6-C7-S8 59°; C6-C7-S8-H17 59° | 0.0 |
| 2 | C1-S2-C4-Br5 -55°; S2-C4-C6-C7 -172°; C4-C6-C7-S8 59°; C6-C7-S8-H17 66° | 2.2 |
| 3 | C1-S2-C4-Br5 71°; S2-C4-C6-C7 -171°; C4-C6-C7-S8 57°; C6-C7-S8-H17 -85° | 2.7 |
| 4 | C1-S2-C4-Br5 -53°; S2-C4-C6-C7 -56°; C4-C6-C7-S8 -58°; C6-C7-S8-H17 84° | 6.6 |
| 5 | C1-S2-C4-Br5 76°; S2-C4-C6-C7 -66°; C4-C6-C7-S8 95°; C6-C7-S8-H17 -78° | 8.2 |